Acidities (computed, gas phase, 298.15 K, from a machine-learned potential, ±2 kJ/mol)

**CC(CCCl)C(N)=O**

ion formed: atom; deprotonation enthalpy (kJ/mol)
CC(CCCl)C([NH-])=O: N; 1486.3
C[C-](CCCl)C(N)=O: C; 1543.3

**C=CCC(=O)Nc1cccc(Cl)c1**

C=CCC(=O)[N-]c1cccc(Cl)c1: N; 1429.7
C=C[CH-]C(=O)Nc1cccc(Cl)c1: C; 1459.5